## Deprotonation enthalpies of SC1COOO1, calculated (isolated molecules, 298.15 K, ±1.8 kJ/mol)

| ion formed | atom | deprotonation enthalpy (kJ/mol) |
| --- | --- | --- |
| [S-]C1COOO1 | S | 1405 |